Computed interaction energies (isolated molecules, molecules kept rigid in the shapes that they have in contact, zero with the same shapes far apart, from a machine-learned potential, ±0.1 kcal/mol)

**N/C=N/O and dimethyl sulfide (CSC), H···S**

distance (Å): energy (kcal/mol)
1.92: -2.6
2.12: -6.4
2.32: -7.3
2.52: -6.8
2.72: -5.9
3.02: -4.4
3.32: -3.2
3.82: -1.8
4.32: -1.0
5.32: -0.4
6.32: -0.2
8.32: 0.0

**CC#CC=S and ammonia (N), C···N**

2.95: -2.7
3.15: -4.0
3.35: -4.3
3.55: -4.2
3.75: -3.7
4.05: -3.0
4.35: -2.4
4.85: -1.6
5.35: -1.1
6.35: -0.5
7.35: -0.3
9.35: -0.1

**water (O) and dimethyl ether (COC), H···O**

1.48: -1.1
1.68: -5.1
1.88: -6.0
2.08: -5.6
2.28: -4.7
2.58: -3.5
2.88: -2.5
3.38: -1.5
3.88: -0.9
4.88: -0.4
5.88: -0.2
7.88: -0.1

**C=C(C)C(C)=S and ethane (CC), S···C**

3.90: -1.2
4.10: -2.1
4.30: -2.3
4.50: -2.2
4.70: -1.9
5.00: -1.5
5.30: -1.1
5.80: -0.6
6.30: -0.4
7.30: -0.1
8.30: -0.1
10.30: 0.0

**CC(=O)C(C)=O and acetic acid (CC(=O)O), O···H**

1.47: -3.4
1.67: -7.8
1.87: -8.7
2.07: -8.2
2.27: -7.2
2.57: -5.6
2.87: -4.2
3.37: -2.6
3.87: -1.6
4.87: -0.7
5.87: -0.3
7.87: -0.1

**CCC(C)(C)O and 2-pyridone (O=c1cccc[nH]1), H···O**

1.44: -6.0
1.64: -12.2
1.84: -13.5
2.04: -12.8
2.24: -11.2
2.54: -8.6
2.84: -6.3
3.34: -3.7
3.84: -2.3
4.84: -0.9
5.84: -0.5
7.84: -0.2